**Tautomers (computed, gas phase, 298.15 K, machine-learned potential, ±0.7 kcal/mol)**

| tautomer A | tautomer B | ΔH (A to B) (kcal/mol) | ΔG (A to B) (kcal/mol) | B at equilibrium (%) |
| --- | --- | --- | --- | --- |
| OCC1CCC(c2ccccc2)CC1=C(O)O | O=C(O)C1CC(c2ccccc2)CCC1CO | -23.7 | -24.0 | >99 |
| OC(O)=C1CCC(Cl)CC1O | O=C(O)C1CCC(Cl)CC1O | -24.3 | -23.8 | >99 |
| O=CC1CCC(=CO)C(c2ccccc2)C1 | O=CC1CCC(C=O)C(c2ccccc2)C1 | -8.3 | -8.8 | >99 |
| OC=C1CCC(=CO)C(c2ccccc2)C1 | O=CC1CCC(C=O)C(c2ccccc2)C1 | -15.7 | -16.4 | >99 |
| O=CC1CCC(=CO)CC1c1ccccc1 | O=CC1CCC(C=O)C(c2ccccc2)C1 | -7.6 | -7.7 | >99 |